**Reaction thermochemistry (calculated, gas phase, 298.15 K, from a machine-learned potential, ±0.03 eV)**

| reaction | type | ΔH (eV) |
| --- | --- | --- |
| O=C1OC(S)(Cl)CC1S + Cl (hydrogen chloride) = O=C1OC(S)CC1S + ClCl (chlorine) | reverse of the chlorination of a saturated carbon | 1.208 |
| O=C1OC(S)CC1(S)Cl + Cl (hydrogen chloride) = O=C1OC(S)CC1S + ClCl (chlorine) | reverse of the chlorination of a saturated carbon | 1.145 |
| CCC1(SC)CCCC1 = C=CC1(SC)CCCC1 + [H][H] (hydrogen) | reverse of the hydrogenation of the C=C bond | 1.268 |
| C=C (ethylene) + CSC1(C)CCCC1 = C=CC1(SC)CCCC1 + C (methane) | reverse of the exchange of groups with methane | -0.253 |
| C=CC1(SC)CCC(Cl)C1 + Cl (hydrogen chloride) = C=CC1(SC)CCCC1 + ClCl (chlorine) | reverse of the chlorination of a saturated carbon | 1.343 |
| CSC1(CCBr)CCCC1 = C=CC1(SC)CCCC1 + Br (hydrogen bromide) | reverse of the addition of hydrogen bromide to the C=C bond | 0.706 |
| CSC1(C(C)Cl)CCCC1 = C=CC1(SC)CCCC1 + Cl (hydrogen chloride) | reverse of the addition of hydrogen chloride to the C=C bond | 0.671 |
| CSC1(C2CC=CCC2)CCCC1 = C=CC1(SC)CCCC1 + C=CC=C (1,3-butadiene) | reverse of the Diels-Alder reaction with 1,3-butadiene | 1.606 |
| CSC1(CCCl)CCCC1 = C=CC1(SC)CCCC1 + Cl (hydrogen chloride) | reverse of the addition of hydrogen chloride to the C=C bond | 0.607 |
| CSC1(CCO)CCCC1 = C=CC1(SC)CCCC1 + O (water) | reverse of the addition of water to the C=C bond | 0.388 |
| CP(C)C1OCC(Cl)O1 + Cl (hydrogen chloride) = CP(C)C1OCCO1 + ClCl (chlorine) | reverse of the chlorination of a saturated carbon | 1.430 |
| CP(CCl)C1OCCO1 + Cl (hydrogen chloride) = CP(C)C1OCCO1 + ClCl (chlorine) | reverse of the chlorination of a saturated carbon | 1.158 |
| C=CCCC(=O)C1CC1 = C=CC=CC(=O)C1CC1 + [H][H] (hydrogen) | reverse of the hydrogenation of the C=C bond | 1.019 |
| C=CC=CC(=O)CCC = C=CC=CC(=O)C1CC1 + [H][H] (hydrogen) | reverse of the opening of the three-membered ring with hydrogen | 1.462 |
| C=CC=CC(O)C1CC1 = C=CC=CC(=O)C1CC1 + [H][H] (hydrogen) | reverse of the hydrogenation of the C=O bond | 0.402 |
| O=C(C=CC(Br)CBr)C1CC1 = C=CC=CC(=O)C1CC1 + BrBr (bromine) | reverse of the addition of bromine to the C=C bond | 0.996 |
| C=CC=CC(=O)C1(Cl)CC1 + Cl (hydrogen chloride) = C=CC=CC(=O)C1CC1 + ClCl (chlorine) | reverse of the chlorination of a saturated carbon | 1.176 |
| C=CC=CC(=NO)C1CC1 + O (water) = C=CC=CC(=O)C1CC1 + NO (hydroxylamine) | reverse of the oxime formation | 0.394 |
| C=CC(Br)C(Br)C(=O)C1CC1 = C=CC=CC(=O)C1CC1 + BrBr (bromine) | reverse of the addition of bromine to the C=C bond | 0.917 |
| C=CC(O)CC(=O)C1CC1 = C=CC=CC(=O)C1CC1 + O (water) | reverse of the addition of water to the C=C bond | 0.221 |
| [C-]#[N+]CC(O)CO = [C-]#[N+]CC1CO1 + O (water) | reverse of the opening of the epoxide with water | 1.048 |
| [C-]#[N+]CC1(Cl)CO1 + Cl (hydrogen chloride) = [C-]#[N+]CC1CO1 + ClCl (chlorine) | reverse of the chlorination of a saturated carbon | 1.315 |
| [C-]#[N+]CC1OC1Cl + Cl (hydrogen chloride) = [C-]#[N+]CC1CO1 + ClCl (chlorine) | reverse of the chlorination of a saturated carbon | 1.282 |
| CC1CO1 (methyloxirane) + [C-]#[N+]C (methyl isocyanide) = [C-]#[N+]CC1CO1 + C (methane) | reverse of the exchange of groups with methane | -0.069 |
| N#CCC1CO1 (cyanomethyloxirane) = [C-]#[N+]CC1CO1 | reverse of the rearrangement of the isocyanide to the nitrile | 1.003 |